## Computed enthalpies of isomers (gas phase, 298.15 K)

### C12H13N3 (±3 kJ/mol)

isomer: enthalpy above the lowest of these (kJ/mol)
- C=C[C@@H](N/C=C\N)c1ccc(C#N)cc1: 110
- C=C[C@@H](C#N)N/C=C/c1ccc(N)cc1: 105
- N#CCC[C@@H](CN)c1ccc(C#N)cc1: 0
- CN(C)C[C@@H](C#N)c1ccc(C#N)cc1: 59

### C7H9ClSi (±1.7 kJ/mol)

- C[SiH2]c1ccc(Cl)cc1: 0
- ClC[SiH2]c1ccccc1: 21
- [SiH3]Cc1ccc(Cl)cc1: 31
- [SiH3][C@@H](Cl)c1ccccc1: 45

### C11H7F3N2O2 (±3 kJ/mol)

- N#Cc1ccc([C@@H]2C(=O)N[C@H]2OC(F)(F)F)cc1: 27
- COC(=O)c1nccc2c(C(F)(F)F)cncc12: 0
- O=C(Nc1cnoc1)c1cccc(C(F)(F)F)c1: 102

### C12H14F2 (±1 kJ/mol)

- FC(F)[C@@H]1CC[C@@H](c2ccccc2)C1: 1
- FC(F)[C@@H]1CC[C@H](c2ccccc2)C1: 0

### C14H19ClN4O3S (±1.4 kJ/mol)

- CN[C@@H]1OC[C@](C=O)(NC(C)=O)CC[C@H]1Sc1ccnc(Cl)n1: 9
- CN[C@@H]1OC[C@@](C=O)(NC(C)=O)CC[C@@H]1Sc1ccnc(Cl)n1: 13
- CN[C@@H]1OC[C@@](C=O)(NC(C)=O)CC[C@H]1Sc1ccnc(Cl)n1: 3
- CN[C@@H]1OC[C@](C=O)(NC(C)=O)CC[C@@H]1Sc1ccnc(Cl)n1: 0

### C6H9NS2 (±1.7 kJ/mol)

- N[C@@H](CS)c1cccs1: 6
- N[C@@H](S)Cc1cccs1: 0
- CSc1ccc(CN)s1: 22
- C=CCSSCCC#N: 56
- NCSCc1cccs1: 17

### C3H6F3NO3S (±2 kJ/mol)

- O=S(=O)(CO)NCC(F)(F)F: 7
- O=S(=O)(CC(F)(F)F)NCO: 0

### C16H30N2O2S2 (±1.3 kJ/mol)

- S[C@@H](O[C@@H]1CSCN1)O[C@@H]1CCCCC[C@@H]2CCNCC[C@@H]21: 8
- S[C@@H](O[C@@H]1CSCN1)O[C@@H]1CCCCC[C@H]2CCNCC[C@H]21: 12
- S[C@@H](O[C@@H]1CSCN1)O[C@@H]1CCCCC[C@H]2CCNCC[C@@H]21: 16
- S[C@@H](O[C@@H]1CSCN1)O[C@H]1CCCCC[C@@H]2CCNCC[C@H]21: 0